## Calculated geometry and vibrations (isolated molecules, Å, at the energy minimum)

### OC[C@@H]1CO[C@H]2CNCC[C@@H]12, C8H15NO2

26
OC[C@@H]1CO[C@H]2CNCC[C@@H]12
O 0.50 3.24 0.67
C 1.30 2.10 0.94
C 0.48 0.83 1.14
C 1.40 -0.39 1.37
O 1.29 -1.23 0.23
C 0.72 -0.46 -0.83
C 0.14 -1.39 -1.88
N -1.06 -2.10 -1.46
C -2.07 -1.18 -0.94
C -1.56 -0.36 0.24
C -0.30 0.43 -0.12
H -0.03 3.43 1.45
H 1.95 1.99 0.07
H 1.94 2.27 1.81
H -0.19 0.98 1.98
H 1.11 -0.97 2.24
H 2.44 -0.07 1.50
H 1.50 0.16 -1.29
H 0.90 -2.11 -2.17
H -0.11 -0.79 -2.76
H -0.81 -2.75 -0.73
H -2.35 -0.51 -1.76
H -2.95 -1.75 -0.66
H -2.33 0.33 0.60
H -1.33 -1.04 1.06
H -0.56 1.30 -0.72

Frequencies (harmonic, cm-1): 42, 108, 148, 168, 203, 226, 267, 304, 371, 396, 422, 499, 512, 649, 710, 746, 798, 825, 858, 881, 901, 927, 959, 992, 1005, 1030, 1046, 1066, 1093, 1097, 1121, 1127, 1154, 1181, 1195, 1237, 1246, 1256, 1268, 1301, 1335, 1343, 1356, 1361, 1369, 1384, 1393, 1402, 1409, 1415, 1425, 1476, 1483, 1497, 1505, 1514, 1529, 2970, 3004, 3014, 3018, 3024, 3034, 3035, 3061, 3078, 3087, 3089, 3092, 3098, 3509, 3842
Zero-point energy: 6.353 eV
Entropy at 298.15 K (vibrations below 60 cm^-1 counted as 60): 412.5 J/(mol K)
Rotational constants (GHz): 1.963, 0.796, 0.694

### O=C[C@@H](/C=C\c1cccs1)c1ccncc1, C13H11NOS

27
O=C[C@@H](/C=C\c1cccs1)c1ccncc1
O 2.64 -0.36 -0.81
C 1.57 -0.14 -1.33
C 0.25 -0.14 -0.59
C -0.27 1.27 -0.60
C -0.14 2.17 0.39
C 0.53 1.99 1.67
C 1.62 1.21 2.02
C 1.97 1.34 3.38
C 1.16 2.21 4.06
S -0.03 2.88 3.04
C -0.71 -1.12 -1.24
C -0.24 -2.31 -1.79
C -1.15 -3.20 -2.36
N -2.47 -2.99 -2.40
C -2.91 -1.85 -1.86
C -2.08 -0.89 -1.28
H 1.51 0.10 -2.41
H 0.45 -0.45 0.43
H -0.79 1.59 -1.50
H -0.60 3.14 0.24
H 2.17 0.61 1.31
H 2.80 0.82 3.84
H 1.20 2.49 5.10
H 0.81 -2.56 -1.79
H -0.80 -4.12 -2.79
H -3.98 -1.69 -1.89
H -2.51 0.00 -0.85

Frequencies (harmonic, cm-1): 25, 27, 61, 80, 90, 127, 147, 210, 210, 284, 310, 363, 384, 431, 459, 504, 518, 539, 587, 615, 646, 677, 717, 750, 756, 766, 786, 823, 871, 873, 875, 890, 936, 982, 994, 1006, 1007, 1012, 1070, 1074, 1085, 1095, 1095, 1118, 1144, 1221, 1232, 1246, 1250, 1266, 1298, 1307, 1364, 1396, 1413, 1434, 1444, 1474, 1532, 1566, 1604, 1645, 1674, 1770, 2935, 3070, 3150, 3170, 3172, 3174, 3188, 3199, 3214, 3227, 3255
Zero-point energy: 5.636 eV
Entropy at 298.15 K (vibrations below 60 cm^-1 counted as 60): 500.1 J/(mol K)
Rotational constants (GHz): 1.010, 0.236, 0.212

### O=C(Nc1ccc2c(c1)CCC2)c1noc2cnccc12, C16H13N3O2

34
O=C(Nc1ccc2c(c1)CCC2)c1noc2cnccc12
O 1.19 -0.04 -1.27
C 0.59 -1.01 -0.83
N -0.36 -1.01 0.14
C -0.88 0.09 0.85
C -1.86 -0.21 1.81
C -2.43 0.81 2.56
C -2.02 2.12 2.37
C -1.04 2.40 1.42
C -0.46 1.40 0.65
C -0.77 3.88 1.38
C -1.34 4.37 2.72
C -2.48 3.38 3.04
C 0.89 -2.37 -1.37
N 0.27 -3.43 -0.93
O 0.77 -4.53 -1.63
C 1.71 -4.08 -2.49
C 2.47 -4.82 -3.39
N 3.34 -4.19 -4.17
C 3.47 -2.85 -4.07
C 2.76 -2.05 -3.21
C 1.84 -2.70 -2.39
H -0.73 -1.92 0.37
H -2.17 -1.23 1.95
H -3.19 0.56 3.30
H 0.30 1.62 -0.08
H -1.31 4.33 0.53
H 0.29 4.12 1.25
H -0.57 4.29 3.48
H -1.68 5.40 2.68
H -3.42 3.72 2.60
H -2.64 3.26 4.11
H 2.37 -5.89 -3.48
H 4.20 -2.42 -4.74
H 2.90 -0.98 -3.16

Frequencies (harmonic, cm-1): 21, 28, 54, 58, 114, 144, 157, 172, 185, 220, 234, 301, 304, 347, 391, 427, 429, 433, 485, 521, 560, 569, 594, 610, 614, 627, 642, 656, 712, 751, 761, 781, 804, 805, 823, 849, 874, 876, 894, 904, 919, 928, 932, 954, 962, 971, 992, 1023, 1039, 1066, 1085, 1118, 1151, 1166, 1192, 1195, 1221, 1229, 1246, 1252, 1280, 1292, 1300, 1320, 1326, 1331, 1345, 1356, 1424, 1440, 1470, 1487, 1490, 1509, 1510, 1525, 1533, 1589, 1638, 1647, 1650, 1664, 1745, 3026, 3030, 3055, 3093, 3098, 3116, 3167, 3189, 3193, 3196, 3235, 3241, 3584
Zero-point energy: 7.220 eV
Entropy at 298.15 K (vibrations below 60 cm^-1 counted as 60): 538.0 J/(mol K)
Rotational constants (GHz): 1.120, 0.120, 0.109